# Reaction enthalpies from bond strengths (calculated, gas phase, 298.15 K, bond dissociation enthalpies in kJ/mol, machine-learned potential, ±3 kJ/mol)

CCOCc1ccc(C(F)(F)F)cc1 + CCl (chloromethane) -> CCOCC (diethyl ether) + FC(F)(F)c1ccc(Cl)cc1: ΔH -3.3 kJ/mol
  broken: C-C in CCOCc1ccc(C(F)(F)F)cc1 416.2, C-Cl in CCl (chloromethane) 349.7
  formed: C-C in CCOCC (diethyl ether) 364.6, C-Cl in FC(F)(F)c1ccc(Cl)cc1 404.6

O=C(O)CNc1ccc(C(F)(F)F)cc1 + Cl (hydrogen chloride) -> O=C(O)C(Cl)Nc1ccc(C(F)(F)F)cc1 + [H][H] (hydrogen): ΔH 63.0 kJ/mol
  broken: C-H in O=C(O)CNc1ccc(C(F)(F)F)cc1 333.0, Cl-H in Cl (hydrogen chloride) 431.1
  formed: C-Cl in O=C(O)C(Cl)Nc1ccc(C(F)(F)F)cc1 265.7, H-H in [H][H] (hydrogen) 435.4

CC(=O)Oc1cc(Cl)ccn1 + Br (hydrogen bromide) -> CC(=O)Br + Oc1cc(Cl)ccn1: ΔH 3.4 kJ/mol
  broken: C-O in CC(=O)Oc1cc(Cl)ccn1 339.6, Br-H in Br (hydrogen bromide) 364.7
  formed: C-Br in CC(=O)Br 290.0, O-H in Oc1cc(Cl)ccn1 410.9